Computed electron affinities of radicals (isolated molecules, 298.15 K, ±0.6 kcal/mol)

radical: anion | electron affinity (kcal/mol)
- [C]#Cc1c[nH]c2cc(SC)ccc12: [C-]#Cc1c[nH]c2cc(SC)ccc12 | 65.8
- C#CC1=C[N]c2cc(SC)ccc21: C#Cc1c[n-]c2cc(SC)ccc12 | 63.5
- [CH2]C(=O)Nc1cc2cccc(N)c2[nH]1: [CH2-]C(=O)Nc1cc2cccc(N)c2[nH]1 | 54.0
- CC(=O)[N]c1cc2cccc(N)c2[nH]1: CC(=O)[N-]c1cc2cccc(N)c2[nH]1 | 59.9
- CC(=O)Nc1cc2cccc([NH])c2[nH]1: CC(=O)Nc1cc2cccc([NH-])c2[nH]1 | 36.7
- CC(=O)NC1=Cc2cccc(N)c2[N]1: CC(=O)Nc1cc2cccc(N)c2[n-]1 | 58.6
- [CH2]C(=O)Nc1cccc(OCC(N)=O)c1: [CH2-]C(=O)Nc1cccc(OCC(N)=O)c1 | 49.2
- CC(=O)[N]c1cccc(OCC(N)=O)c1: CC(=O)[N-]c1cccc(OCC(N)=O)c1 | 70.6
- CC(=O)Nc1cccc(O[CH]C(N)=O)c1: CC(=O)Nc1cccc(O[CH-]C(N)=O)c1 | 38.5
- CC(=O)Nc1cccc(OCC([NH])=O)c1: CC(=O)Nc1cccc(OCC([NH-])=O)c1 | 78.5
- [CH2]C(=O)Nc1cnccc1F: [CH2-]C(=O)Nc1cnccc1F | 49.9
- CC(=O)[N]c1cnccc1F: CC(=O)[N-]c1cnccc1F | 69.5
- CSc1ccc2cccc([O])c2c1: CSc1ccc2cccc([O-])c2c1 | 54.2
- CC(C)([NH])CC#N: CC(C)([NH-])CC#N | 33.8
- CC(C)(N)[CH]C#N: CC(C)(N)[CH-]C#N | 36.9